Computed enthalpies of homolysis of CS(=O)CC(=O)C(=O)O (gas phase, 298.15 K, some bonds left out, from a machine-learned potential, ±2 kJ/mol):

bond	radicals formed	enthalpy of homolysis (kJ/mol)
C-S	[CH3] + O=[S]CC(=O)C(=O)O	230
C-S	C[S]=O + [CH2]C(=O)C(=O)O	184
C-C	[CH2]S(C)=O + O=[C]C(=O)O	356
C-C	CS(=O)C[C]=O + O=[C]O	337
C-O	CS(=O)CC(=O)[C]=O + [OH]	443
C-H	[CH2]S(=O)CC(=O)C(=O)O + [H]	429
C-H	CS(=O)[CH]C(=O)C(=O)O + [H]	383